Reaction thermochemistry (computed, gas phase, 298.15 K, machine-learned potential, ±0.8 kcal/mol)

reaction: type; ΔH (kcal/mol); Gibbs energy of reaction (kcal/mol)
Clc1cc(-c2ccccc2)[nH]n1 + ClCl → Clc1ccc(-c2cc(Cl)n[nH]2)cc1 + Cl: chlorination of the aromatic ring; -28.9; -28.4
Clc1cc(-c2ccccc2)[nH]n1 + O[N+](=O)[O-] → O=[N+]([O-])c1ccccc1-c1cc(Cl)n[nH]1 + O: nitration of the aromatic ring with nitric acid; -25.6; -23.8